## Bond strengths of CC(=O)OC1CC(C(C)C)CCC1=O, computed (isolated molecules, 298.15 K, machine-learned potential, ±0.6 kcal/mol)

bond,radicals formed,bond dissociation enthalpy (kcal/mol)
C-C,[CH3] + CC(C)C1CCC(=O)C(O[C]=O)C1,95.5
C-O,C[C]=O + CC(C)C1CCC(=O)C([O])C1,99.0
C-O,CC([O])=O + CC(C)C1C[CH]C(=O)CC1,80.9
C-C,CC(=O)OC1C[CH]CCC1=O + C[CH]C,85.9
C-C,C[CH]C1CCC(=O)C(OC(C)=O)C1 + [CH3],87.3
C-H,[CH2]C(=O)OC1CC(C(C)C)CCC1=O + [H],98.8
C-H,CC(=O)O[C]1CC(C(C)C)CCC1=O + [H],89.6
C-H,CC(=O)OC1[CH]C(C(C)C)CCC1=O + [H],99.1
C-H,CC(=O)OC1C[C](C(C)C)CCC1=O + [H],97.2
C-H,C[C](C)C1CCC(=O)C(OC(C)=O)C1 + [H],97.1
C-H,[CH2]C(C)C1CCC(=O)C(OC(C)=O)C1 + [H],101.4
C-H,CC(=O)OC1CC(C(C)C)[CH]CC1=O + [H],98.5
C-H,CC(=O)OC1CC(C(C)C)C[CH]C1=O + [H],92.6